# Electron affinities of radicals, computed (gas phase, 298.15 K, ±0.6 kcal/mol)

| radical | anion | electron affinity (kcal/mol) |
| --- | --- | --- |
| [CH2]C(=O)Nc1cnc(S(C)(=O)=O)nc1 | [CH2-]C(=O)Nc1cnc(S(C)(=O)=O)nc1 | 62.0 |
| CC(=O)[N]c1cnc(S(C)(=O)=O)nc1 | CC(=O)[N-]c1cnc(S(C)(=O)=O)nc1 | 85.9 |
| [CH2]S(=O)(=O)c1ncc(NC(C)=O)cn1 | [CH2-]S(=O)(=O)c1ncc(NC(C)=O)cn1 | 53.4 |